Conformers, computed (isolated molecules, atoms numbered as in the SMILES, hydrogens last, ±0.1 kcal/mol)

NC(=O)[C@H]1CCCN[C@@]1(CO)CCCn1nnc([N+](=O)[O-])n1

| conformer | shape | energy above the lowest (kcal/mol) |
| --- | --- | --- |
| 1 | H23-N1-C2-O3 -170°; N1-C2-C4-C5 143°; N8-C9-C10-O11 -70°; C9-C10-O11-H35 147°; N8-C9-C12-C13 -69°; C2 on C4 equatorial; C10 on C9 equatorial; C12 on C9 axial; hydrogen bond N1-H···O11 2.28 Å | 0.00 |
| 2 | H23-N1-C2-O3 164°; N1-C2-C4-C5 -74°; N8-C9-C10-O11 59°; C9-C10-O11-H35 -164°; N8-C9-C12-C13 -179°; C2 on C4 axial; C10 on C9 axial; C12 on C9 equatorial; hydrogen bond N1-H···N8 2.14 Å | 2.42 |
| 3 | H23-N1-C2-O3 1°; N1-C2-C4-C5 141°; N8-C9-C10-O11 60°; C9-C10-O11-H35 -42°; N8-C9-C12-C13 -151°; C2 on C4 equatorial; C10 on C9 equatorial; C12 on C9 axial; hydrogen bond O11-H···N8 2.23 Å | 2.64 |
| 4 | H23-N1-C2-O3 175°; N1-C2-C4-C5 102°; N8-C9-C10-O11 175°; C9-C10-O11-H35 -84°; N8-C9-C12-C13 -64°; C2 on C4 axial; C10 on C9 axial; C12 on C9 equatorial | 2.99 |
| 5 | H23-N1-C2-O3 -163°; N1-C2-C4-C5 141°; N8-C9-C10-O11 -62°; C9-C10-O11-H35 53°; N8-C9-C12-C13 -64°; hydrogen bond N1-H···O11 2.25 Å | 4.18 |

NC(=O)[C@H]1CCCN[C@H]1C(F)(F)F

| conformer | shape | energy above the lowest (kcal/mol) |
| --- | --- | --- |
| 1 | H14-N1-C2-O3 167°; N1-C2-C4-C5 -81°; N8-C9-C10-F11 -57°; C2 on C4 axial; C10 on C9 equatorial; hydrogen bond N1-H···N8 2.12 Å | 0.00 |
| 2 | H14-N1-C2-O3 -165°; N1-C2-C4-C5 145°; N8-C9-C10-F11 54°; C2 on C4 axial; C10 on C9 equatorial | 3.54 |
| 3 | H14-N1-C2-O3 167°; N1-C2-C4-C5 -14°; N8-C9-C10-F11 -56°; C2 on C4 equatorial; C10 on C9 axial | 4.73 |
| 4 | H14-N1-C2-O3 -167°; N1-C2-C4-C5 159°; N8-C9-C10-F11 68°; C2 on C4 equatorial; C10 on C9 axial | 6.01 |
| 5 | H14-N1-C2-O3 14°; N1-C2-C4-C5 -63°; N8-C9-C10-F11 57°; hydrogen bond N1-H···N8 2.24 Å | 7.09 |

NC(=O)[C@H]1CCCN[C@H]1S(N)(=O)=O

| conformer | shape | energy above the lowest (kcal/mol) |
| --- | --- | --- |
| 1 | H14-N1-C2-O3 -163°; N1-C2-C4-C5 86°; N8-C9-S10-N11 31°; C9-S10-N11-H25 -69°; C2 on C4 axial; S10 on C9 equatorial; hydrogen bond N8-H···O3 2.21 Å; hydrogen bond N11-H···O3 2.18 Å | 0.00 |
| 2 | H14-N1-C2-O3 -160°; N1-C2-C4-C5 138°; N8-C9-S10-N11 -71°; C9-S10-N11-H25 94°; C2 on C4 axial; S10 on C9 equatorial | 0.76 |
| 3 | H14-N1-C2-O3 -179°; N1-C2-C4-C5 139°; N8-C9-S10-N11 -165°; C9-S10-N11-H25 137°; C2 on C4 equatorial; S10 on C9 axial; hydrogen bond N11-H···O3 2.17 Å | 1.62 |
| 4 | H14-N1-C2-O3 163°; N1-C2-C4-C5 -134°; N8-C9-S10-N11 -66°; C9-S10-N11-H25 96°; C2 on C4 axial; S10 on C9 equatorial; hydrogen bond N1-H···O13 1.87 Å | 3.06 |
| 5 | H14-N1-C2-O3 160°; N1-C2-C4-C5 -31°; N8-C9-S10-N11 -42°; C9-S10-N11-H25 116°; C2 on C4 equatorial; S10 on C9 axial | 3.06 |